## Computed isomers (gas phase, 298.15 K, ±0.011 eV)

### C14H16O

isomer,ΔH relative to the lowest isomer listed (eV)
C=CC(C=C)O/C=C/Cc1ccccc1,0.010
C=CC(C=C)O/C=C\Cc1ccccc1,0.000

### C9H12O2

isomer,ΔH relative to the lowest isomer listed (eV)
O=C(O)[C@H]1C[C@H]1/C=C\C1CC1,0.063
O=C(O)[C@H]1C[C@@H]1/C=C\C1CC1,0.000
O=C(O)[C@H]1C[C@H]1/C=C/C1CC1,0.076
O=C(O)[C@H]1C[C@@H]1/C=C/C1CC1,0.000

### C9H14O5

isomer,ΔH relative to the lowest isomer listed (eV)
COC(=O)[C@H]1CCC[C@H](C(=O)OC)O1,0.000
COC(=O)[C@H]1CCC[C@@H](C(=O)OC)O1,0.029

### C16H23NO

isomer,ΔH relative to the lowest isomer listed (eV)
C[C@H](c1ccccc1)[C@]12CCCC[C@H]1OCNC2,0.000
C[C@H](c1ccccc1)[C@@]12CCCC[C@@H]1OCNC2,0.135
C[C@H](c1ccccc1)[C@]12CCCC[C@@H]1OCNC2,0.209
C[C@H](c1ccccc1)[C@@]12CCCC[C@H]1OCNC2,0.092